Conformers, calculated (gas phase, atoms numbered as in the SMILES, hydrogens last, machine-learned potential, ±0.004 eV):

**C=Cc1c(/N=N\c2nnn[nH]2)ccc2c(C)cccc12**

conformer: shape, energy above the lowest (eV)
- 1: C1-C2-C3-C4 53°; C3-C4-N5-N6 63°; N5-N6-C7-N8 42°, 0.000
- 2: C1-C2-C3-C4 -132°; C3-C4-N5-N6 107°; N5-N6-C7-N8 120°, 0.019

**C=Cc1c(NC(=O)c2ccc3ccncc3c2)nnc(N)c1OC**

- 1: C1-C2-C3-C4 -160°; C3-C4-N5-C6 61°; C4-N5-C6-O7 -11°; N5-C6-C8-C9 -163°; N19-C20-N21-H35 151°, 0.000
- 2: C1-C2-C3-C4 -161°; C3-C4-N5-C6 62°; C4-N5-C6-O7 -12°; N5-C6-C8-C9 19°; N19-C20-N21-H35 151°, 0.016
- 3: C1-C2-C3-C4 51°; C3-C4-N5-C6 57°; C4-N5-C6-O7 -8°; N5-C6-C8-C9 -161°; N19-C20-N21-H35 152°, 0.029
- 4: C1-C2-C3-C4 56°; C3-C4-N5-C6 56°; C4-N5-C6-O7 -9°; N5-C6-C8-C9 17°; N19-C20-N21-H35 18°, 0.049
- 5: C1-C2-C3-C4 46°; C3-C4-N5-C6 57°; C4-N5-C6-O7 -16°; N5-C6-C8-C9 156°; N19-C20-N21-H35 -17°, 0.093

**C=Cc1c(NO)c(OC(F)(F)F)cc2sccc12**

- 1: C1-C2-C3-C4 47°; C3-C4-N5-O6 -103°; C4-N5-O6-H23 -112°; C4-C7-O8-C9 108°; C7-O8-C9-F10 -49°, 0.000
- 2: C1-C2-C3-C4 140°; C3-C4-N5-O6 -73°; C4-N5-O6-H23 114°; C4-C7-O8-C9 -178°; C7-O8-C9-F10 60°, 0.030
- 3: C1-C2-C3-C4 37°; C3-C4-N5-O6 64°; C4-N5-O6-H23 -101°; C4-C7-O8-C9 105°; C7-O8-C9-F10 -175°, 0.030
- 4: C1-C2-C3-C4 -48°; C3-C4-N5-O6 -119°; C4-N5-O6-H23 -115°; C4-C7-O8-C9 74°; C7-O8-C9-F10 7°, 0.066